Calculated geometry (isolated molecules, Å, at the energy minimum):

CC(C)CC(=O)NCC(C)(C)C, C10H21NO

Rotational constants (GHz): 1.943, 0.411, 0.399

33
CC(C)CC(=O)NCC(C)(C)C C10H21NO
H -0.5917 -4.4788 2.5522
H -1.6206 -4.1557 1.1594
H 1.4931 0.1683 -0.7694
C 1.7770 1.2190 -0.8317
H -1.6544 0.2456 -0.6939
C -0.4698 -2.4454 1.8213
H 1.8303 3.6498 -2.1258
H -1.3635 2.6354 -0.5984
C 0.7317 -2.7079 0.9225
C 1.0367 3.5365 -1.3867
C -1.2375 -3.7323 2.0903
N -1.0376 0.6673 -0.0247
C -1.3909 -1.3998 1.2016
H 1.3082 -1.7982 0.7573
H 2.6025 1.3033 -1.5399
H 1.4137 3.8952 -0.4280
H -2.0844 -3.5598 2.7548
C 0.6018 2.0773 -1.2888
C -0.7284 -0.0406 1.0936
H -0.1110 -2.0360 2.7668
H -1.7330 -1.7398 0.2197
H 2.1282 1.5286 0.1525
C 0.1107 1.5994 -2.6525
H -0.7270 2.2057 -3.0028
H -0.2086 0.5566 -2.6156
H -2.2789 -1.2718 1.8259
H 0.9094 1.6701 -3.3915
C -0.5365 2.0043 -0.2635
H 0.2045 4.1764 -1.6860
H 0.4063 -3.0934 -0.0469
O 0.0116 0.3909 1.9618
H -0.1871 2.3785 0.6979
H 1.3951 -3.4486 1.3688

CCCC=C=CCCl, C7H11Cl

Rotational constants (GHz): 2.788, 0.691, 0.602

19
CCCC=C=CCCl C7H11Cl
H 0.3006 -0.6306 1.7163
C 1.1949 -0.6165 1.0924
H 1.8936 -1.3467 1.5063
H -2.9300 -0.7133 -2.5817
H 0.0009 1.8990 1.3589
H 2.7154 0.7789 0.4852
C 1.8333 0.7725 1.1301
Cl -3.8941 -0.1385 -0.5319
H -1.9616 0.5005 -1.7154
C -1.6221 -1.5159 -1.0800
C -2.4979 -0.4377 -1.6242
C 0.8310 -1.0366 -0.3058
C -0.3889 -1.2889 -0.7020
H 0.5175 1.7126 -0.3123
H 1.6387 -1.1188 -1.0269
C 0.8734 1.8737 0.7049
H 2.1879 0.9658 2.1438
H -2.0447 -2.5102 -1.0007
H 1.3520 2.8509 0.7430